Bond lengths and angles of CC(=O)[C@H]1NC[C@H](C=O)[C@H]2S[C@H](Cl)C[C@@H]21 (calculated, gas phase, atoms numbered as in the SMILES, hydrogens last)

{"bond": "C1-C2", "length_angstrom": 1.501}
{"bond": "C2=O3", "length_angstrom": 1.211}
{"bond": "C2-C4", "length_angstrom": 1.526}
{"bond": "C4-N5", "length_angstrom": 1.466}
{"bond": "N5-C6", "length_angstrom": 1.461}
{"bond": "C6-C7", "length_angstrom": 1.533}
{"bond": "C7-C8", "length_angstrom": 1.508}
{"bond": "C8=O9", "length_angstrom": 1.207}
{"bond": "C7-C10", "length_angstrom": 1.525}
{"bond": "C10-S11", "length_angstrom": 1.819}
{"bond": "S11-C12", "length_angstrom": 1.824}
{"bond": "C12-Cl13", "length_angstrom": 1.788}
{"bond": "C12-C14", "length_angstrom": 1.529}
{"bond": "C14-C15", "length_angstrom": 1.518}
{"bond": "C15-C4", "length_angstrom": 1.521}
{"bond": "C15-C10", "length_angstrom": 1.523}

{"angle": "C1-C2-O3", "value_degrees": 123.0}
{"angle": "C1-C2-C4", "value_degrees": 116.4}
{"angle": "O3-C2-C4", "value_degrees": 120.6}
{"angle": "C2-C4-N5", "value_degrees": 106.5}
{"angle": "C2-C4-C15", "value_degrees": 113.0}
{"angle": "N5-C4-C15", "value_degrees": 111.8}
{"angle": "C4-N5-C6", "value_degrees": 112.8}
{"angle": "N5-C6-C7", "value_degrees": 114.0}
{"angle": "C6-C7-C8", "value_degrees": 112.2}
{"angle": "C6-C7-C10", "value_degrees": 107.9}
{"angle": "C8-C7-C10", "value_degrees": 111.2}
{"angle": "C7-C8-O9", "value_degrees": 124.0}
{"angle": "C7-C10-S11", "value_degrees": 115.9}
{"angle": "C7-C10-C15", "value_degrees": 110.6}